Vibrations of C=CC/C=C/C(=C)CN, C8H13N (calculated, gas phase, harmonic)

Harmonic vibrations (cm^-1): 47, 61, 93, 133, 162, 186, 288, 303, 329, 352, 428, 468, 504, 594, 669, 716, 796, 847, 896, 897, 921, 927, 937, 948, 996, 1000, 1022, 1077, 1128, 1147, 1188, 1236, 1292, 1301, 1320, 1334, 1344, 1396, 1403, 1445, 1456, 1481, 1489, 1659, 1668, 1688, 1703, 3027, 3035, 3072, 3074, 3133, 3142, 3153, 3153, 3160, 3236, 3241, 3506, 3593
Zero-point energy: 507.2 kJ/mol
Entropy at 298.15 K (vibrations below 60 cm^-1 counted as 60): 422.8 J/(mol K)
Rotational constants (GHz): 3.810, 0.605, 0.546